# Computed proton affinities (isolated molecules, 298.15 K, from a machine-learned potential, ±2 kJ/mol)

## CC#CCC(=O)NC(C)=O

ion formed,atom,proton affinity (kJ/mol)
CC#CCC(=O)NC(C)=[OH+],O,885
CC#CCC(=[OH+])NC(C)=O,O,866

## C[Si](C)(C)C(O)CS

ion formed,atom,proton affinity (kJ/mol)
C[Si](C)(C)C([OH2+])CS,O,834
C[Si](C)(C)C(O)C[SH2+],S,829